Computed conformers of CC(C)[C@]12SCO[C@@]1(F)CNC[C@@H]2C(F)(F)F (gas phase, atoms numbered as in the SMILES, hydrogens last, ±0.4 kJ/mol):

conformer	shape	ΔE (kJ/mol)
1	C1-C2-C4-S5 64°; C12-C13-C14-F15 45°; C2 on C4 equatorial; S5 on C4 axial; O7 on C8 equatorial; F9 on C8 axial; C14 on C13 axial	0.00
2	C1-C2-C4-S5 88°; C12-C13-C14-F15 -179°; C2 on C4 axial; S5 on C4 equatorial; O7 on C8 axial; F9 on C8 equatorial; C14 on C13 equatorial	2.22
3	C1-C2-C4-S5 65°; C12-C13-C14-F15 39°; C2 on C4 equatorial; S5 on C4 axial; O7 on C8 equatorial; F9 on C8 axial; C14 on C13 axial	6.87
4	C1-C2-C4-S5 -61°; C12-C13-C14-F15 168°	16.91